Conformers, computed (isolated molecules, atoms numbered as in the SMILES, hydrogens last, ±0.004 eV):

CC(=O)N[C@H]1CC[C@H](C=O)C[C@@H]1CN

conformer,shape,ΔE (eV)
1,C1-C2-N4-C5 172°; C2-N4-C5-C6 75°; C7-C8-C9-O10 -125°; C11-C12-C13-N14 157°; C12-C13-N14-H31 -72°; N4 on C5 equatorial; C9 on C8 equatorial; C13 on C12 equatorial; hydrogen bond N4-H···N14 2.06 Å,0.000
2,C1-C2-N4-C5 171°; C2-N4-C5-C6 76°; C7-C8-C9-O10 -1°; C11-C12-C13-N14 156°; C12-C13-N14-H31 -72°; N4 on C5 equatorial; C9 on C8 equatorial; C13 on C12 equatorial; hydrogen bond N4-H···N14 2.08 Å,0.037
3,C1-C2-N4-C5 -175°; C2-N4-C5-C6 80°; C7-C8-C9-O10 -124°; C11-C12-C13-N14 62°; C12-C13-N14-H31 -75°; N4 on C5 equatorial; C9 on C8 equatorial; C13 on C12 equatorial,0.107
4,C1-C2-N4-C5 -177°; C2-N4-C5-C6 88°; C7-C8-C9-O10 0°; C11-C12-C13-N14 62°; C12-C13-N14-H31 58°; N4 on C5 equatorial; C9 on C8 equatorial; C13 on C12 equatorial,0.162
5,C1-C2-N4-C5 180°; C2-N4-C5-C6 -65°; C7-C8-C9-O10 -123°; C11-C12-C13-N14 61°; C12-C13-N14-H31 58°; N4 on C5 equatorial; C9 on C8 equatorial; C13 on C12 equatorial,0.163

CC(=O)N[C@H]1CC[C@@H](C=O)C[C@@H]1CN

conformer,shape,ΔE (eV)
1,C1-C2-N4-C5 174°; C2-N4-C5-C6 75°; C7-C8-C9-O10 132°; C11-C12-C13-N14 156°; C12-C13-N14-H31 174°; N4 on C5 equatorial; C9 on C8 axial; C13 on C12 equatorial; hydrogen bond N4-H···N14 2.06 Å,0.000
2,C1-C2-N4-C5 -172°; C2-N4-C5-C6 90°; C7-C8-C9-O10 -9°; C11-C12-C13-N14 63°; C12-C13-N14-H31 164°; N4 on C5 equatorial; C9 on C8 axial; C13 on C12 equatorial,0.140
3,C1-C2-N4-C5 -179°; C2-N4-C5-C6 134°; C7-C8-C9-O10 -6°; C11-C12-C13-N14 63°; C12-C13-N14-H31 -63°; N4 on C5 equatorial; C9 on C8 axial; C13 on C12 equatorial,0.148
4,C1-C2-N4-C5 -176°; C2-N4-C5-C6 79°; C7-C8-C9-O10 131°; C11-C12-C13-N14 -61°; C12-C13-N14-H31 84°; N4 on C5 equatorial; C9 on C8 axial; C13 on C12 equatorial,0.150
5,C1-C2-N4-C5 12°; C2-N4-C5-C6 89°; C7-C8-C9-O10 132°; C11-C12-C13-N14 63°; C12-C13-N14-H31 -59°; N4 on C5 equatorial; C9 on C8 axial; C13 on C12 equatorial,0.273

CC(=O)N[C@H]1CC[C@H](CN)[C@@H](C2CC2)C1

conformer,shape,ΔE (eV)
1,C1-C2-N4-C5 178°; C2-N4-C5-C6 78°; C7-C8-C9-N10 -65°; C8-C9-N10-H28 73°; C8-C11-C12-C13 -160°; N4 on C5 equatorial; C9 on C8 equatorial; C12 on C11 equatorial,0.000
2,C1-C2-N4-C5 178°; C2-N4-C5-C6 151°; C7-C8-C9-N10 -64°; C8-C9-N10-H28 -169°; C8-C11-C12-C13 -90°; N4 on C5 equatorial; C9 on C8 equatorial; C12 on C11 equatorial,0.014
3,C1-C2-N4-C5 180°; C2-N4-C5-C6 157°; C7-C8-C9-N10 61°; C8-C9-N10-H28 70°; C8-C11-C12-C13 -164°; N4 on C5 equatorial; C9 on C8 equatorial; C12 on C11 equatorial,0.029
4,C1-C2-N4-C5 178°; C2-N4-C5-C6 156°; C7-C8-C9-N10 -62°; C8-C9-N10-H28 -59°; C8-C11-C12-C13 -94°; N4 on C5 equatorial; C9 on C8 equatorial; C12 on C11 equatorial,0.035
5,C1-C2-N4-C5 -176°; C2-N4-C5-C6 78°; C7-C8-C9-N10 60°; C8-C9-N10-H28 58°; C8-C11-C12-C13 -92°; N4 on C5 equatorial; C9 on C8 equatorial; C12 on C11 equatorial,0.038

CC(=O)N[C@H]1CC[C@@H](CN)[C@H](C2CC2)C1

conformer,shape,ΔE (eV)
1,C1-C2-N4-C5 -180°; C2-N4-C5-C6 159°; C7-C8-C9-N10 -58°; C8-C9-N10-H28 77°; C8-C11-C12-C13 163°; N4 on C5 axial; C9 on C8 equatorial; C12 on C11 equatorial,0.000
2,C1-C2-N4-C5 -180°; C2-N4-C5-C6 76°; C7-C8-C9-N10 -61°; C8-C9-N10-H28 -59°; C8-C11-C12-C13 163°; N4 on C5 axial; C9 on C8 equatorial; C12 on C11 equatorial,0.015
3,C1-C2-N4-C5 -176°; C2-N4-C5-C6 80°; C7-C8-C9-N10 -61°; C8-C9-N10-H28 -54°; C8-C11-C12-C13 83°; N4 on C5 equatorial; C9 on C8 axial; C12 on C11 axial,0.044
4,C1-C2-N4-C5 179°; C2-N4-C5-C6 154°; C7-C8-C9-N10 -174°; C8-C9-N10-H28 -77°; C8-C11-C12-C13 82°; N4 on C5 equatorial; C9 on C8 axial; C12 on C11 axial,0.067
5,C1-C2-N4-C5 177°; C2-N4-C5-C6 -62°; C7-C8-C9-N10 -177°; C8-C9-N10-H28 163°; C8-C11-C12-C13 152°; N4 on C5 equatorial; C9 on C8 axial; C12 on C11 axial,0.108

CC(=O)N[C@H]1CC[C@H](CN)[C@@H](F)C1

conformer,shape,ΔE (eV)
1,C1-C2-N4-C5 175°; C2-N4-C5-C6 158°; C7-C8-C9-N10 -66°; C8-C9-N10-H26 161°; N4 on C5 equatorial; C9 on C8 equatorial; F12 on C11 equatorial,0.000
2,C1-C2-N4-C5 -175°; C2-N4-C5-C6 79°; C7-C8-C9-N10 62°; C8-C9-N10-H26 -78°; N4 on C5 equatorial; C9 on C8 equatorial; F12 on C11 equatorial,0.001
3,C1-C2-N4-C5 -175°; C2-N4-C5-C6 78°; C7-C8-C9-N10 63°; C8-C9-N10-H26 -173°; N4 on C5 axial; C9 on C8 axial; F12 on C11 axial,0.016
4,C1-C2-N4-C5 -179°; C2-N4-C5-C6 81°; C7-C8-C9-N10 175°; C8-C9-N10-H26 -161°; N4 on C5 axial; C9 on C8 axial; F12 on C11 axial,0.039
5,C1-C2-N4-C5 180°; C2-N4-C5-C6 81°; C7-C8-C9-N10 171°; C8-C9-N10-H26 66°; N4 on C5 axial; C9 on C8 axial; F12 on C11 axial,0.039

CC(=O)N[C@H]1CC[C@@H](CN)[C@H](F)C1

conformer,shape,ΔE (eV)
1,C1-C2-N4-C5 178°; C2-N4-C5-C6 -63°; C7-C8-C9-N10 -62°; C8-C9-N10-H26 75°; N4 on C5 equatorial; C9 on C8 axial; F12 on C11 axial,0.000
2,C1-C2-N4-C5 -176°; C2-N4-C5-C6 77°; C7-C8-C9-N10 -64°; C8-C9-N10-H26 -55°; N4 on C5 equatorial; C9 on C8 axial; F12 on C11 axial,0.007
3,C1-C2-N4-C5 178°; C2-N4-C5-C6 160°; C7-C8-C9-N10 -176°; C8-C9-N10-H26 164°; N4 on C5 equatorial; C9 on C8 axial; F12 on C11 axial,0.042
4,C1-C2-N4-C5 -180°; C2-N4-C5-C6 77°; C7-C8-C9-N10 66°; C8-C9-N10-H26 -76°; N4 on C5 equatorial; C9 on C8 axial; F12 on C11 axial,0.054
5,C1-C2-N4-C5 -10°; C2-N4-C5-C6 149°; C7-C8-C9-N10 -63°; C8-C9-N10-H26 -68°; N4 on C5 equatorial; C9 on C8 axial; F12 on C11 axial,0.074